Computed enthalpies of isomers (isolated molecules, 298.15 K, machine-learned potential, ±0.019 eV)

C18H28OP2S:

| isomer | ΔH relative to the lowest isomer listed (eV) |
| --- | --- |
| CO[C@@H](/C=C/c1ccc(C(C)C)c(P(C)C)c1)[P@@](C)[C@H]1CS1 | 0.023 |
| CO[C@@H](/C=C/c1ccc(C(C)C)c(P(C)C)c1)[P@](C)[C@@H]1CS1 | 0.002 |
| CO[C@@H](/C=C/c1ccc(C(C)C)c(P(C)C)c1)[P@@](C)[C@@H]1CS1 | 0.000 |
| CO[C@@H](/C=C/c1ccc(C(C)C)c(P(C)C)c1)[P@](C)[C@H]1CS1 | 0.010 |

C9H13NO2Si:

| isomer | ΔH relative to the lowest isomer listed (eV) |
| --- | --- |
| CC(=O)CCO[SiH2]c1ccncc1 | 0.821 |
| C[Si](C)(CC(=O)O)c1cccnc1 | 0.000 |
| CC(=O)C[SiH2]OCc1ccncc1 | 0.708 |